# Conformers of CC(C)(C)c1cccc2cc(F)[nH]c12, calculated (gas phase, atoms numbered as in the SMILES, hydrogens last, machine-learned potential, ±0.1 kcal/mol)

conformer: shape; energy above the lowest (kcal/mol)
1: C1-C2-C5-C6 0°; 0.00
2: C1-C2-C5-C6 180°; 1.46